Computed electron affinities of radicals (isolated molecules, 298.15 K, machine-learned potential, ±0.5 kcal/mol):

radical: anion; electron affinity (kcal/mol)
- C=C[CH]C(=O)CC=C: C=C[CH-]C(=O)CC=C; 44.9